Computed tautomeric equilibria (isolated molecules, 298.15 K, ±0.9 kcal/mol)

tautomer A: tautomer B, ΔH (A to B) (kcal/mol), ΔG (A to B) (kcal/mol)
COC1C(C(O)=C2C=NC=C2F)SCCC1S(N)(=O)=O: COC1C(C(=O)c2c[nH]cc2F)SCCC1S(N)(=O)=O, -22.4, -22.4
COC1C(=C(O)C2C=NC=C2F)SCCC1S(N)(=O)=O: COC1C(C(=O)c2c[nH]cc2F)SCCC1S(N)(=O)=O, -27.2, -27.3
COC1C(=C(O)c2c[nH]cc2F)SCCC1S(N)(=O)=O: COC1C(C(=O)c2c[nH]cc2F)SCCC1S(N)(=O)=O, -8.0, -8.3
COC1C(C(=O)C2C=NC=C2F)SCCC1S(N)(=O)=O: COC1C(C(=O)c2c[nH]cc2F)SCCC1S(N)(=O)=O, -25.0, -24.5
COC1C(C)CC1C(=O)N=c1cc2[nH]occ-2c(CO)c1: COC1C(C)CC1C(=O)Nc1cc(CO)c2conc2c1, -30.1, -30.1
COC1C(C)CC1C(O)=Nc1cc(CO)c2conc2c1: COC1C(C)CC1C(=O)Nc1cc(CO)c2conc2c1, -12.1, -12.2
COC1C(=C(O)Nc2cc(CO)c3conc3c2)CC1C: COC1C(C)CC1C(=O)Nc1cc(CO)c2conc2c1, -23.2, -23.1
COC1C(=C(O)N=c2cc3[nH]occ-3c(CO)c2)CC1C: COC1C(C)CC1C(=O)Nc1cc(CO)c2conc2c1, -47.1, -47.3
COC1C(N)(C=C=S)C1(CO)Sc1cc(C(=O)OCCO)no1: COC1C(N)(C#CS)C1(CO)Sc1cc(C(=O)OCCO)no1, 9.1, 8.4